## Heats of reaction (calculated, isolated molecules, 298.15 K, machine-learned potential, ±1 kcal/mol)

reaction: reaction enthalpy (kcal/mol); Gibbs energy of reaction (kcal/mol)
- N#CC(O)(CC=O)c1ccc(C(F)(F)F)cc1 + ClCl = N#CC(O)(CC=O)c1ccc(C(F)(F)F)cc1Cl + Cl: -26.1; -25.0
- N#CC(O)(CC=O)c1ccc(C(F)(F)F)cc1 + O[N+](=O)[O-] = N#CC(O)(CC=O)c1ccc(C(F)(F)F)cc1[N+](=O)[O-] + O: -22.5; -20.5
- N#CC(O)(CC=O)c1ccc(C(F)(F)F)cc1 + ClCl = N#CC(O)(CC=O)c1ccc(C(F)(F)F)c(Cl)c1 + Cl: -25.7; -24.9
- N#CC(O)(CC=O)c1ccc(C(F)(F)F)cc1 + CN = CN=CCC(O)(C#N)c1ccc(C(F)(F)F)cc1 + O: -8.6; -7.1
- N#CC(O)(CC=O)c1ccc(C(F)(F)F)cc1 + ClCl = N#CC(O)(c1ccc(C(F)(F)F)cc1)C(Cl)C=O + Cl: -24.2; -23.4
- N#CC(O)(CC=O)c1ccc(C(F)(F)F)cc1 + C = CCC=O + N#CC(O)c1ccc(C(F)(F)F)cc1: 7.8; 4.4
- N#CC(O)(CC=O)c1ccc(C(F)(F)F)cc1 = N#CC(=CC=O)c1ccc(C(F)(F)F)cc1 + O: 5.5; -6.4
- N#CC(O)(CC=O)c1ccc(C(F)(F)F)cc1 + O = NC(=O)C(O)(CC=O)c1ccc(C(F)(F)F)cc1: -26.0; -14.3